Calculated positions (Å), molecules relaxed and distorted. Atoms in the order of the SMILES, hydrogens last

# Nc1ccc([C@@H]2CC[C@H](N)C2)cc1

Relaxed:
atom x y z
N1 -0.74 0.03 4.69
C2 -0.54 0.24 3.32
C3 -0.27 1.51 2.83
C4 -0.01 1.70 1.47
C5 -0.01 0.64 0.58
C6 0.26 0.84 -0.89
C7 -0.92 0.45 -1.80
C8 -0.25 0.01 -3.10
C9 0.96 -0.78 -2.63
N10 0.51 -2.09 -2.14
C11 1.47 0.03 -1.44
C12 -0.29 -0.64 1.08
C13 -0.55 -0.83 2.43
H14 -1.30 -0.78 4.90
H15 -1.09 0.84 5.18
H16 -0.25 2.36 3.50
H17 0.20 2.70 1.11
H18 0.47 1.91 -1.04
H19 -1.46 -0.38 -1.36
H20 -1.62 1.28 -1.93
H21 -0.91 -0.58 -3.75
H22 0.08 0.87 -3.68
H23 1.72 -0.87 -3.41
H24 0.13 -2.64 -2.91
H25 1.29 -2.61 -1.77
H26 2.26 0.71 -1.77
H27 1.90 -0.61 -0.67
H28 -0.30 -1.48 0.40
H29 -0.75 -1.83 2.80

6.14 eV higher:
atom x y z
N1 -0.71 0.01 4.65
C2 -0.60 0.10 3.35
C3 -0.38 1.55 2.76
C4 -0.08 1.69 1.62
C5 -0.08 0.71 0.58
C6 0.24 0.94 -0.87
C7 -0.89 0.37 -1.86
C8 -0.31 0.05 -3.04
C9 1.03 -0.69 -2.63
N10 0.47 -2.03 -2.10
C11 1.34 0.12 -1.50
C12 -0.37 -0.56 1.01
C13 -0.50 -0.89 2.39
H14 -1.23 -0.81 4.87
H15 -1.06 0.93 5.32
H16 -0.24 2.33 3.50
H17 0.15 2.75 1.10
H18 0.48 1.84 -1.11
H19 -1.49 -0.34 -1.41
H20 -1.59 1.23 -1.96
H21 -0.84 -0.57 -3.81
H22 0.08 0.84 -3.70
H23 1.64 -0.83 -3.44
H24 0.16 -2.63 -2.90
H25 1.26 -2.62 -1.82
H26 2.19 0.65 -1.81
H27 1.90 -0.68 -0.60
H28 -0.31 -1.58 0.41
H29 -0.67 -1.92 2.95

# O=[N+]([O-])[C@@H](Br)Cc1ccc(C(F)(F)F)cc1

Relaxed:
atom x y z
O1 0.84 2.50 -2.23
N2 0.82 1.34 -2.60
O3 1.78 0.65 -2.86
C4 -0.55 0.70 -2.71
Br5 -0.96 0.58 -4.59
C6 -0.56 -0.66 -2.05
C7 -0.30 -0.53 -0.57
C8 -1.35 -0.25 0.30
C9 -1.12 -0.10 1.66
C10 0.17 -0.23 2.16
C11 0.41 -0.11 3.64
F12 1.65 0.28 3.91
F13 0.22 -1.29 4.26
F14 -0.43 0.76 4.21
C15 1.23 -0.52 1.31
C16 0.99 -0.67 -0.05
H17 -1.23 1.41 -2.27
H18 -1.54 -1.10 -2.23
H19 0.19 -1.28 -2.53
H20 -2.36 -0.15 -0.08
H21 -1.94 0.13 2.33
H22 2.23 -0.61 1.70
H23 1.81 -0.88 -0.72

0.57 eV higher:
atom x y z
O1 0.84 2.50 -2.23
N2 0.82 1.34 -2.60
O3 1.78 0.65 -2.86
C4 -0.55 0.70 -2.71
Br5 -0.96 0.58 -4.59
C6 -0.56 -0.66 -2.05
C7 -0.30 -0.53 -0.57
C8 -1.35 -0.25 0.30
C9 -1.12 -0.10 1.66
C10 0.06 -0.20 2.25
C11 0.41 -0.11 3.64
F12 1.65 0.28 3.91
F13 0.22 -1.29 4.26
F14 -0.43 0.76 4.21
C15 1.23 -0.52 1.31
C16 0.99 -0.67 -0.05
H17 -1.23 1.41 -2.27
H18 -1.54 -1.10 -2.23
H19 0.19 -1.28 -2.53
H20 -2.36 -0.15 -0.08
H21 -1.94 0.13 2.33
H22 2.23 -0.61 1.70
H23 1.81 -0.88 -0.72

# O=C[C@H]1CC[C@@H](c2ccc(F)cc2)CC1

1.02 eV higher:
atom x y z
O1 0.45 4.00 1.08
C2 -0.63 3.46 1.02
C3 -0.87 2.00 1.26
C4 -1.32 1.28 0.05
C5 -1.81 -0.09 0.23
C6 -0.58 -0.92 0.67
C7 0.33 -1.29 -0.48
C8 0.36 -2.62 -0.90
C9 1.15 -3.06 -1.95
C10 1.93 -2.12 -2.61
F11 2.71 -2.52 -3.63
C12 1.95 -0.79 -2.23
C13 1.14 -0.39 -1.17
C14 0.11 -0.24 1.86
C15 0.39 1.25 1.68
H16 -1.53 4.05 0.75
H17 -1.62 1.94 2.06
H18 -0.83 1.51 -0.84
H19 -2.42 1.91 -0.25
H20 -2.24 -0.53 -0.67
H21 -2.56 -0.17 1.02
H22 -0.97 -1.87 1.04
H23 -0.26 -3.35 -0.38
H24 1.17 -4.09 -2.27
H25 2.57 -0.09 -2.77
H26 1.17 0.66 -0.90
H27 1.04 -0.76 2.09
H28 -0.54 -0.36 2.73
H29 0.77 1.67 2.61
H30 1.17 1.43 0.94

Relaxed:
atom x y z
O1 0.45 4.00 1.08
C2 -0.63 3.46 1.02
C3 -0.87 2.00 1.26
C4 -1.50 1.38 0.00
C5 -1.81 -0.09 0.23
C6 -0.58 -0.92 0.67
C7 0.33 -1.29 -0.48
C8 0.36 -2.62 -0.90
C9 1.15 -3.06 -1.95
C10 1.93 -2.12 -2.61
F11 2.71 -2.52 -3.63
C12 1.95 -0.79 -2.23
C13 1.14 -0.39 -1.17
C14 0.11 -0.24 1.86
C15 0.39 1.25 1.68
H16 -1.53 4.05 0.75
H17 -1.62 1.94 2.06
H18 -0.83 1.51 -0.84
H19 -2.42 1.91 -0.25
H20 -2.24 -0.53 -0.67
H21 -2.56 -0.17 1.02
H22 -0.97 -1.87 1.04
H23 -0.26 -3.35 -0.38
H24 1.17 -4.09 -2.27
H25 2.57 -0.09 -2.77
H26 1.17 0.66 -0.90
H27 1.04 -0.76 2.09
H28 -0.54 -0.36 2.73
H29 0.77 1.67 2.61
H30 1.17 1.43 0.94

# CO/C=C\[C@@H](O)CN

Relaxed:
atom x y z
C1 3.10 -0.93 0.22
O2 1.72 -0.63 0.13
C3 1.42 0.29 -0.83
C4 0.27 0.95 -0.84
C5 -0.79 0.79 0.19
O6 -1.52 2.00 0.29
C7 -1.75 -0.35 -0.16
N8 -2.84 -0.36 0.82
H9 3.20 -1.70 0.98
H10 3.67 -0.05 0.52
H11 3.48 -1.30 -0.73
H12 2.18 0.43 -1.60
H13 0.07 1.64 -1.65
H14 -0.32 0.55 1.16
H15 -2.35 1.76 0.71
H16 -2.18 -0.14 -1.14
H17 -1.19 -1.28 -0.22
H18 -2.54 -0.81 1.68
H19 -3.63 -0.87 0.48

0.26 eV higher:
atom x y z
C1 3.11 -0.99 0.28
O2 1.72 -0.63 0.13
C3 1.42 0.29 -0.83
C4 0.27 0.95 -0.84
C5 -0.79 0.79 0.19
O6 -1.52 2.00 0.29
C7 -1.75 -0.35 -0.16
N8 -2.84 -0.36 0.82
H9 3.20 -1.70 0.98
H10 3.67 -0.05 0.52
H11 3.48 -1.30 -0.73
H12 2.18 0.43 -1.60
H13 0.07 1.64 -1.65
H14 -0.32 0.55 1.16
H15 -2.35 1.76 0.71
H16 -2.18 -0.14 -1.14
H17 -1.19 -1.28 -0.22
H18 -2.54 -0.81 1.68
H19 -3.63 -0.87 0.48